Calculated positions (Å), relaxed positions (Å), forces (eV/Å, ±0.009) and work on the way back, half of force times distance (eV), distorted molecules. Atoms in the order of the SMILES, hydrogens last

# FC(F)(F)C(=S)C[SiH3]

atom  x (Å)   y (Å)   z (Å)   x0 (Å)  y0 (Å)  z0 (Å)  Fx (eV/Å)  Fy (eV/Å)  Fz (eV/Å)  work (eV)
F1    -1.493  0.368   2.229   -1.439  0.348   2.229   0.300      0.496      1.836      0.003
C2    -1.600  -0.017  1.004   -1.597  -0.052  0.960   -1.320     -0.672     -1.775     0.049
F3    -1.786  1.087   0.251   -1.739  1.051   0.212   0.312      -0.115     -0.032     0.010
F4    -2.698  -0.750  0.873   -2.721  -0.738  0.886   -0.411     0.033      0.208      0.006
C5    -0.413  -0.801  0.554   -0.362  -0.833  0.521   1.849      -1.713     -0.994     0.091
S6    -0.380  -2.432  0.222   -0.441  -2.423  0.254   -0.594     1.576      0.520      0.034
C7    0.820   -0.006  0.343   0.858   0.005   0.374   1.503      1.190      1.489      0.058
Si8   1.153   0.565   -1.427  1.162   0.488   -1.434  -0.553     -2.757     -0.500     0.105
H9    1.752   -0.530  0.704   1.729   -0.571  0.682   -1.080     0.077      -0.600     0.017
H10   0.841   0.926   0.974   0.797   0.913   0.975   -0.388     -0.596     -0.509     0.012
H11   1.284   -0.751  -2.254  1.300   -0.749  -2.221  -0.128     1.100      0.586      0.010
H12   0.006   1.283   -1.913  0.041   1.291   -1.948  -0.356     0.581      -0.260     0.001
H13   2.409   1.218   -1.494  2.410   1.272   -1.490  0.865      0.798      0.031      0.022

Sum of the work: 0.418 eV. Energy above the relaxed shape: 0.421 eV

# C[S@@](=O)/C=C/C=C\C=C\[Si](C)(C)C

atom  x (Å)   y (Å)   z (Å)   x0 (Å)  y0 (Å)  z0 (Å)  Fx (eV/Å)  Fy (eV/Å)  Fz (eV/Å)  work (eV)
C1    -1.618  4.841   -2.581  -1.624  4.828   -2.576  1.657      -2.725     -0.756     0.011
S2    -1.383  4.549   -0.814  -1.371  4.570   -0.813  -0.473     -0.476     0.568      -0.008
O3    -2.333  3.448   -0.427  -2.284  3.475   -0.411  0.711      0.707      -0.414     0.024
C4    0.253   3.833   -0.885  0.253   3.876   -0.953  0.159      5.159      -2.612     0.200
C5    0.481   2.617   -0.579  0.460   2.615   -0.553  -1.484     -3.280     1.891      0.043
C6    1.773   2.033   -0.569  1.759   1.976   -0.571  0.800      -1.515     0.006      0.038
C7    1.986   0.736   -0.222  1.998   0.692   -0.228  -0.025     0.157      -0.003     -0.004
C8    0.987   -0.238  0.172   1.008   -0.276  0.206   3.284      -3.484     0.859      0.115
C9    1.335   -1.569  0.526   1.305   -1.554  0.513   -3.166     2.303      -0.571     0.068
Si10  0.051   -2.925  1.050   0.048   -2.821  1.050   0.029      3.161      -0.266     0.164
C11   0.010   -4.266  -0.179  0.038   -4.225  -0.185  4.089      1.458      0.502      0.086
C12   0.536   -3.437  2.748   0.527   -3.486  2.729   -0.583     -3.775     -0.195     0.097
C13   -1.614  -2.016  1.089   -1.636  -2.023  1.130   0.565      0.245      1.580      0.025
H14   -1.544  3.782   -3.062  -1.573  3.860   -3.068  -0.277     1.922      0.668      0.077
H15   -0.874  5.500   -3.022  -0.862  5.505   -2.958  0.266      -0.070     0.269      0.010
H16   -2.557  5.276   -2.736  -2.611  5.269   -2.691  -1.516     0.412      -0.013     0.039
H17   1.038   4.523   -1.343  1.034   4.542   -1.299  -1.070     -0.829     0.854      0.013
H18   -0.440  2.077   -0.192  -0.408  2.067   -0.205  1.316      0.282      -0.520     0.023
H19   2.649   2.593   -0.891  2.596   2.587   -0.892  -0.335     0.222      0.096      0.008
H20   3.014   0.394   -0.234  3.019   0.330   -0.286  -0.001     -0.158     -0.028     0.006
H21   0.007   0.015   0.283   -0.021  0.059   0.277   -2.531     0.903      0.020      0.055
H22   2.341   -1.796  0.460   2.352   -1.845  0.426   2.138      -0.500     -0.161     0.027
H23   -0.692  -4.915  0.075   -0.670  -5.000  0.112   -2.880     -3.309     1.210      0.131
H24   1.026   -4.721  -0.216  1.023   -4.686  -0.263  -0.802     -0.012     -0.093     0.003
H25   -0.238  -3.912  -1.118  -0.247  -3.872  -1.178  -0.304     0.913      -1.979     0.079
H26   -0.193  -4.358  3.051   -0.176  -4.257  3.054   1.528      2.297      -0.266     0.129
H27   1.537   -3.947  2.643   1.522   -3.932  2.708   -0.754     0.654      0.385      0.023
H28   0.564   -2.643  3.468   0.528   -2.696  3.480   -0.078     0.155      0.417      0.000
H29   -1.959  -1.583  0.180   -1.944  -1.630  0.159   -0.079     0.240      -0.865     0.003
H30   -2.367  -2.701  1.430   -2.384  -2.752  1.442   -0.536     -0.549     0.035      0.019
H31   -1.653  -1.210  1.867   -1.657  -1.201  1.847   0.352      -0.507     -0.616     0.003

Sum of the work: 1.508 eV. Energy above the relaxed shape: 1.512 eV

# COC(=O)[C@@H]1CC1=O

atom  x (Å)   y (Å)   z (Å)   x0 (Å)  y0 (Å)  z0 (Å)  Fx (eV/Å)  Fy (eV/Å)  Fz (eV/Å)  work (eV)
C1    -2.335  1.156   0.369   -2.335  1.156   0.369   0.057      0.019      -0.010     0.000
O2    -1.189  0.829   -0.429  -1.189  0.829   -0.429  -0.171     0.127      0.016      0.000
C3    -0.331  -0.012  0.160   -0.331  -0.012  0.160   0.426      -0.097     -0.438     0.000
O4    -0.490  -0.484  1.258   -0.490  -0.484  1.258   -0.071     -0.059     0.238      0.000
C5    0.848   -0.266  -0.701  0.848   -0.266  -0.701  0.886      0.526      0.658      0.000
C6    1.764   -1.464  -0.278  1.764   -1.464  -0.278  0.937      2.017      0.423      0.000
C7    2.297   0.001   -0.046  2.198   -0.093  -0.088  -15.013    -15.065    -6.446     1.587
O8    3.022   0.691   0.266   3.022   0.691   0.266   12.972     12.514     5.591      0.000
H9    -2.924  1.834   -0.236  -2.924  1.834   -0.236  -0.007     0.002      0.000      0.000
H10   -2.022  1.635   1.293   -2.022  1.635   1.293   -0.016     0.000      0.000      0.000
H11   -2.898  0.258   0.604   -2.898  0.258   0.604   -0.015     -0.012     0.006      0.000
H12   0.745   -0.036  -1.751  0.745   -0.036  -1.751  -0.028     -0.020     -0.027     0.000
H13   1.415   -1.991  0.601   1.415   -1.991  0.601   0.033      0.029      0.016      0.000
H14   2.202   -2.058  -1.067  2.202   -2.058  -1.067  0.011      0.017      -0.026     0.000

Sum of the work: 1.587 eV. Energy above the relaxed shape: 1.415 eV